**Conformers, computed (isolated molecules, atoms numbered as in the SMILES, hydrogens last, from a machine-learned potential, ±0.4 kJ/mol)**

CSCC(=O)Cc1ccccc1

conformer: shape | ΔE (kJ/mol)
- 1: C1-S2-C3-C4 -68°; S2-C3-C4-O5 97°; C3-C4-C6-C7 -76°; C4-C6-C7-C8 114° | 0.00
- 2: C1-S2-C3-C4 -67°; S2-C3-C4-O5 100°; C3-C4-C6-C7 -67°; C4-C6-C7-C8 -66° | 0.05
- 3: C1-S2-C3-C4 59°; S2-C3-C4-O5 -118°; C3-C4-C6-C7 -108°; C4-C6-C7-C8 -64° | 0.66
- 4: C1-S2-C3-C4 65°; S2-C3-C4-O5 -100°; C3-C4-C6-C7 -153°; C4-C6-C7-C8 93° | 3.82

C[Si](C)(C)[C@H]1CC[C@H]2C[C@H](C(F)(F)F)CC[C@H]2C1

- 1: C1-Si2-C5-C6 56°; C9-C10-C11-F12 62° | 0.00
- 2: C1-Si2-C5-C6 65°; C9-C10-C11-F12 178° | 1.85
- 3: C1-Si2-C5-C6 -55°; C9-C10-C11-F12 -178° | 9.30
- 4: C1-Si2-C5-C6 54°; C9-C10-C11-F12 54° | 13.49